Calculated effects of one substituent (gas phase, 298.15 K, from a machine-learned potential, ±0.5 kcal/mol)

Bond dissociation enthalpy

substituent: molecule; product; bond dissociation enthalpy (kcal/mol)
oxiranyl: CC(=O)NCC(=N)C1CO1; CC(=O)N[CH]C(=N)C1CO1 + [H]; 78.7
4-nitrophenyl: CC(=O)NCC(=N)c1ccc([N+](=O)[O-])cc1; CC(=O)N[CH]C(=N)c1ccc([N+](=O)[O-])cc1 + [H]; 78.7
silyl: CC(=O)NCC(=N)[SiH3]; CC(=O)N[CH]C(=N)[SiH3] + [H]; 79.0
H: CC(=O)NCC=N; CC(=O)N[CH]C=N + [H]; 79.6
4-methoxyphenyl: COc1ccc(C(=N)CNC(C)=O)cc1; COc1ccc(C(=N)[CH]NC(C)=O)cc1 + [H]; 80.7
carbamoyl: CC(=O)NCC(=N)C(N)=O; CC(=O)N[CH]C(=N)C(N)=O + [H]; 82.2
dimethylamino: CC(=O)NCC(=N)N(C)C; CC(=O)N[CH]C(=N)N(C)C + [H]; 85.0
hydroxy: CC(=O)NCC(=N)O; CC(=O)N[CH]C(=N)O + [H]; 85.5
methoxy: COC(=N)CNC(C)=O; COC(=N)[CH]NC(C)=O + [H]; 86.4

substituent: molecule; product; bond dissociation enthalpy (kcal/mol)
trifluoromethyl: O=CC1CCN(C(F)(F)F)C1; O=CC1[CH]CN(C(F)(F)F)C1 + [H]; 97.3
H: O=CC1CCNC1; O=CC1[CH]CNC1 + [H]; 97.4
tert-butyl: CC(C)(C)N1CCC(C=O)C1; CC(C)(C)N1C[CH]C(C=O)C1 + [H]; 97.5
amino: NN1CCC(C=O)C1; NN1C[CH]C(C=O)C1 + [H]; 97.6
methyl: CN1CCC(C=O)C1; CN1C[CH]C(C=O)C1 + [H]; 97.6
cyclopropyl: O=CC1CCN(C2CC2)C1; O=CC1[CH]CN(C2CC2)C1 + [H]; 97.7
dimethylamino: CN(C)N1CCC(C=O)C1; CN(C)N1C[CH]C(C=O)C1 + [H]; 97.7
vinyl: C=CN1CCC(C=O)C1; C=CN1C[CH]C(C=O)C1 + [H]; 97.8
chloro: O=CC1CCN(Cl)C1; O=CC1[CH]CN(Cl)C1 + [H]; 97.9
methylthio: CSN1CCC(C=O)C1; CSN1C[CH]C(C=O)C1 + [H]; 97.9
ethynyl: C#CN1CCC(C=O)C1; C#CN1C[CH]C(C=O)C1 + [H]; 98.0
hydroxymethyl: O=CC1CCN(CO)C1; O=CC1[CH]CN(CO)C1 + [H]; 98.0
acetamido: CC(=O)NN1CCC(C=O)C1; CC(=O)NN1C[CH]C(C=O)C1 + [H]; 98.1
benzyl: O=CC1CCN(Cc2ccccc2)C1; O=CC1[CH]CN(Cc2ccccc2)C1 + [H]; 98.1
phenyl: O=CC1CCN(c2ccccc2)C1; O=CC1[CH]CN(c2ccccc2)C1 + [H]; 98.3
isopropyl: CC(C)N1CCC(C=O)C1; CC(C)N1C[CH]C(C=O)C1 + [H]; 98.4
ethyl: CCN1CCC(C=O)C1; CCN1C[CH]C(C=O)C1 + [H]; 98.4
bromo: O=CC1CCN(Br)C1; O=CC1[CH]CN(Br)C1 + [H]; 98.5
aminomethyl: NCN1CCC(C=O)C1; NCN1C[CH]C(C=O)C1 + [H]; 98.6
hydroxy: O=CC1CCN(O)C1; O=CC1[CH]CN(O)C1 + [H]; 98.6
formyl: O=CC1CCN(C=O)C1; O=CC1[CH]CN(C=O)C1 + [H]; 98.6
fluoro: O=CC1CCN(F)C1; O=CC1[CH]CN(F)C1 + [H]; 98.7
mercapto: O=CC1CCN(S)C1; O=CC1[CH]CN(S)C1 + [H]; 98.7
methoxy: CON1CCC(C=O)C1; CON1C[CH]C(C=O)C1 + [H]; 98.9
nitro: O=CC1CCN([N+](=O)[O-])C1; O=CC1[CH]CN([N+](=O)[O-])C1 + [H]; 99.0
acetoxy: CC(=O)ON1CCC(C=O)C1; CC(=O)ON1C[CH]C(C=O)C1 + [H]; 99.0
acetyl: CC(=O)N1CCC(C=O)C1; CC(=O)N1C[CH]C(C=O)C1 + [H]; 99.1
methoxycarbonyl: COC(=O)N1CCC(C=O)C1; COC(=O)N1C[CH]C(C=O)C1 + [H]; 99.1
carbamoyl: NC(=O)N1CCC(C=O)C1; NC(=O)N1C[CH]C(C=O)C1 + [H]; 99.2
carboxy: O=CC1CCN(C(=O)O)C1; O=CC1[CH]CN(C(=O)O)C1 + [H]; 99.3
methylsulfonyl: CS(=O)(=O)N1CCC(C=O)C1; CS(=O)(=O)N1C[CH]C(C=O)C1 + [H]; 99.6
cyano: N#CN1CCC(C=O)C1; N#CN1C[CH]C(C=O)C1 + [H]; 99.8

Deprotonation enthalpy

substituent: molecule; product; deprotonation enthalpy (kcal/mol)
4-(trifluoromethyl)phenyl: O=C(Cc1ccco1)c1ccc(C(F)(F)F)cc1; O=C([CH-]c1ccco1)c1ccc(C(F)(F)F)cc1; 336.8
hydroxymethyl: O=C(CO)Cc1ccco1; O=C([CH-]c1ccco1)CO; 344.0
phenoxy: O=C(Cc1ccco1)Oc1ccccc1; O=C([CH-]c1ccco1)Oc1ccccc1; 344.2
methylthio: CSC(=O)Cc1ccco1; CSC(=O)[CH-]c1ccco1; 345.4
acetamido: CC(=O)NC(=O)Cc1ccco1; CC(=O)NC(=O)[CH-]c1ccco1; 345.4
mercapto: O=C(S)Cc1ccco1; O=C(S)[CH-]c1ccco1; 345.9
H: O=CCc1ccco1; O=C[CH-]c1ccco1; 346.5
vinyl: C=CC(=O)Cc1ccco1; C=CC(=O)[CH-]c1ccco1; 347.1
benzyl: O=C(Cc1ccccc1)Cc1ccco1; O=C([CH-]c1ccco1)Cc1ccccc1; 349.4
allyl: C=CCC(=O)Cc1ccco1; C=CCC(=O)[CH-]c1ccco1; 350.3
methyl: CC(=O)Cc1ccco1; CC(=O)[CH-]c1ccco1; 353.8